Distorted molecules: calculated positions (Å) and forces (eV/Å, ±0.009); atoms in the order of the SMILES, hydrogens last

CSCC(=O)/C=C/CC(C)=O:

Energy above the relaxed shape: 5.70 eV

| atom | x (Å) | y (Å) | z (Å) | Fx (eV/Å) | Fy (eV/Å) | Fz (eV/Å) |
| --- | --- | --- | --- | --- | --- | --- |
| C1 | 3.57 | -1.22 | 2.16 | 1.31 | 4.92 | -10.93 |
| S2 | 2.63 | 0.33 | 1.61 | 0.25 | -0.89 | 1.34 |
| C3 | 2.36 | -0.03 | -0.12 | 1.87 | 5.98 | -0.02 |
| C4 | 1.48 | -1.04 | -0.45 | 5.35 | -3.62 | 0.84 |
| O5 | 2.11 | -2.08 | -0.58 | -0.18 | -2.96 | -0.97 |
| C6 | 0.16 | -1.01 | -0.44 | -6.18 | 2.98 | 0.04 |
| C7 | -0.55 | 0.13 | -0.20 | 0.30 | -0.68 | 1.06 |
| C8 | -2.03 | 0.10 | -0.22 | 0.52 | 4.62 | 2.16 |
| C9 | -2.54 | 1.46 | -1.04 | 2.03 | -7.68 | 4.27 |
| C10 | -3.89 | 1.43 | -0.98 | -11.41 | 0.82 | -2.58 |
| O11 | -1.79 | 2.18 | -1.52 | 3.16 | 4.20 | -2.61 |
| H12 | 4.45 | -1.23 | 1.40 | -0.22 | 0.75 | 2.04 |
| H13 | 3.19 | -1.95 | 1.65 | -3.49 | -4.74 | -1.29 |
| H14 | 3.75 | -1.20 | 3.06 | 1.89 | -0.18 | 9.29 |
| H15 | 3.37 | -0.26 | -0.59 | -1.28 | 0.81 | 0.17 |
| H16 | 1.81 | 0.94 | -0.41 | 1.75 | -0.72 | -0.11 |
| H17 | -0.36 | -1.89 | -0.63 | -0.68 | -1.29 | -0.49 |
| H18 | -0.12 | 1.08 | 0.26 | -0.38 | -1.42 | -1.18 |
| H19 | -2.32 | 0.48 | 0.89 | 0.12 | -1.43 | -2.27 |
| H20 | -2.53 | -0.76 | -0.59 | -0.32 | -0.89 | 0.01 |
| H21 | -4.60 | 0.49 | -1.59 | 2.95 | 2.22 | 1.63 |
| H22 | -4.23 | 2.30 | -1.66 | 0.04 | -0.93 | 1.24 |
| H23 | -4.62 | 1.45 | -0.03 | 2.62 | 0.13 | -1.63 |

O=C(O)CCc1ccc([N+](=O)[O-])cc1:

Energy above the relaxed shape: 1.93 eV

| atom | x (Å) | y (Å) | z (Å) | Fx (eV/Å) | Fy (eV/Å) | Fz (eV/Å) |
| --- | --- | --- | --- | --- | --- | --- |
| O1 | -2.86 | -0.89 | 0.61 | -0.68 | -1.68 | 0.92 |
| C2 | -2.86 | -0.36 | -0.44 | 1.57 | 3.25 | -2.03 |
| O3 | -3.35 | -0.83 | -1.65 | 0.20 | -0.58 | 2.24 |
| C4 | -2.24 | 1.08 | -0.60 | 2.60 | -3.84 | -3.35 |
| C5 | -1.31 | 1.45 | 0.50 | 2.68 | 0.86 | -0.52 |
| C6 | 0.00 | 0.65 | 0.46 | 1.51 | 0.40 | -1.79 |
| C7 | 0.27 | -0.55 | 1.11 | -3.87 | 1.59 | 2.06 |
| C8 | 1.41 | -1.26 | 1.06 | -0.02 | 4.99 | -4.00 |
| C9 | 2.37 | -0.78 | 0.23 | 2.73 | 1.99 | -3.26 |
| N10 | 3.69 | -1.51 | 0.08 | -2.62 | 0.67 | 0.46 |
| O11 | 3.67 | -2.51 | 0.76 | 1.69 | -1.14 | 0.10 |
| O12 | 4.55 | -1.10 | -0.68 | -0.02 | -0.35 | 0.42 |
| C13 | 2.26 | 0.36 | -0.62 | -4.42 | -0.91 | 3.77 |
| C14 | 1.04 | 1.09 | -0.43 | 0.32 | -1.30 | 0.26 |
| H15 | -3.67 | -1.69 | -1.34 | -0.22 | 0.00 | -0.74 |
| H16 | -1.79 | 1.12 | -1.73 | -0.77 | 0.07 | 2.87 |
| H17 | -3.04 | 1.67 | -0.60 | -3.48 | 2.86 | -0.16 |
| H18 | -1.06 | 2.56 | 0.47 | -0.20 | -1.20 | -0.31 |
| H19 | -1.74 | 1.34 | 1.45 | -0.98 | -0.49 | 1.37 |
| H20 | -0.54 | -0.80 | 1.83 | 0.67 | -0.47 | -0.52 |
| H21 | 1.60 | -2.01 | 1.59 | 1.19 | -5.97 | 4.19 |
| H22 | 2.96 | 0.73 | -1.25 | 2.11 | 0.55 | -1.59 |
| H23 | 0.85 | 1.95 | -1.02 | 0.02 | 0.71 | -0.37 |

O=[N+]([O-])c1cc(CCl)on1:

Energy above the relaxed shape: 5.67 eV

| atom | x (Å) | y (Å) | z (Å) | Fx (eV/Å) | Fy (eV/Å) | Fz (eV/Å) |
| --- | --- | --- | --- | --- | --- | --- |
| O1 | -1.12 | -2.94 | -1.01 | 3.72 | 1.19 | -3.70 |
| N2 | -0.96 | -2.48 | 0.10 | -6.26 | -2.40 | 0.40 |
| O3 | -1.75 | -2.98 | 0.88 | -0.51 | -1.50 | 5.11 |
| C4 | -0.78 | -1.18 | 0.51 | 6.04 | 4.02 | -10.99 |
| C5 | -0.05 | -0.19 | -0.72 | -1.36 | 3.07 | 8.35 |
| C6 | 0.24 | 1.03 | 0.04 | -5.12 | -12.37 | -0.57 |
| C7 | 0.92 | 2.16 | -0.17 | 5.61 | -1.04 | 0.80 |
| Cl8 | 2.69 | 1.83 | -0.59 | -0.90 | 0.35 | 0.04 |
| O9 | -0.28 | 0.73 | 1.40 | 0.92 | 1.63 | -2.24 |
| N10 | -0.80 | -0.47 | 1.47 | -1.38 | 0.93 | 7.38 |
| H11 | 0.31 | -0.49 | -1.60 | 1.04 | -1.01 | -3.44 |
| H12 | 0.47 | 2.64 | -0.86 | -2.23 | 4.06 | -4.87 |
| H13 | 0.91 | 2.57 | 0.73 | 0.42 | 3.08 | 3.73 |